# Geometry, calculated (isolated molecules, Å, at the energy minimum)

34
C17H16O
C -0.3814 1.3500 -1.5605
H 0.9486 -0.7270 0.4281
C -0.6479 0.5945 -0.3466
H 1.9948 -1.8200 4.9748
H 1.7432 1.3444 -1.2716
C 1.0968 -3.7217 4.5643
H 0.8878 0.8583 1.2462
C -1.4172 1.7771 -2.3986
C 1.2804 -2.3613 4.3703
H 0.0209 -5.4644 3.9094
C -1.7491 0.1101 0.2606
O -1.1189 -1.7900 1.6353
H 1.6632 -4.2476 5.3187
C 0.3025 0.0978 0.7271
C 0.4674 3.5663 -5.1702
H -2.4423 1.5480 -2.1391
C 1.2033 2.3882 -3.0673
H -1.9530 2.8216 -4.1861
H -1.1971 0.1234 2.3952
H 1.4160 4.0953 -5.1004
C 0.9312 1.6662 -1.9106
H -1.2697 -4.2450 2.1783
C 0.5566 -1.6708 3.3982
C -0.9898 -0.3935 1.4542
C -1.1399 2.4943 -3.5507
H 0.5277 2.8869 -6.0215
C 0.1749 2.8112 -3.9053
C -0.5521 -3.7321 2.8023
H 0.7223 -0.6137 3.2598
H 2.2282 2.6273 -3.3201
C -0.3641 -2.3615 2.6144
H -0.3152 4.2926 -5.3834
H -2.8028 0.0989 0.0239
C 0.1746 -4.4035 3.7712
SMILES: Cc1ccc(C2=C[C@@H](Oc3ccccc3)C2)cc1

40
C15H20BrN2OP
N 4.4170 -1.6584 -1.4196
C -1.6304 2.2666 1.6237
C 2.4353 -0.6435 -0.4923
C -1.5521 1.0805 -0.9648
C 2.7031 0.1881 0.7449
H 3.3491 -0.2351 1.5030
H 4.9328 -2.5131 -1.5789
O 0.3601 0.4613 0.2270
N -3.6473 0.6494 1.9892
Br -1.5335 -3.0045 -3.2331
P -1.3985 2.7166 -0.1729
H -0.5755 -0.4527 2.6012
H 1.7780 -2.1975 1.7129
C 1.3751 -0.4719 0.5538
H 2.7412 1.2611 0.6359
H -0.7086 1.8098 1.9762
C -3.0622 3.4185 -0.4888
H 1.0562 -0.3331 3.2723
H 2.5667 -2.5920 -1.3566
H -3.1515 4.3315 0.1002
H 3.3057 -2.4547 0.2355
C 0.3451 -1.0028 2.7881
H 5.0026 -1.0612 -0.8498
H 0.2029 -1.8432 -1.1967
H 0.1770 -2.1930 1.0050
H -3.8707 2.7378 -0.2213
C -2.5340 0.7800 -1.9058
C -2.7476 1.3661 1.8582
C 3.1651 -1.9368 -0.7197
C -0.5587 -1.1043 -1.3829
H -3.3106 1.4996 -2.1201
H -1.7867 3.1952 2.1733
C -1.5549 -1.3525 -2.3190
H -3.1498 3.6969 -1.5377
C -2.5498 -0.4316 -2.5920
C 0.9211 -1.5609 1.4929
H 2.2630 -0.0714 -1.3952
H -3.3188 -0.6488 -3.3171
C -0.5661 0.1123 -0.7096
H 0.1099 -1.8087 3.4808
SMILES: CC[C@@]1(Oc2cc(Br)ccc2[P@@](C)CC#N)C[C@H]1CN

40
C15H20BrN2OP
C 2.4578 0.6016 -0.9049
H 4.1086 -1.4375 0.4218
C 0.9469 -2.0786 3.0698
H -2.8387 2.3512 0.4037
H -1.4439 -1.2146 -2.2380
C -2.9874 -0.2805 -0.2337
H -0.9196 3.9096 0.4481
H -2.7918 -1.3438 -0.2119
C -2.5378 0.4547 -1.4765
H 1.3496 -2.6152 3.9149
H -3.8843 0.0363 0.2785
Br -1.3124 -1.6306 4.7275
H -0.9053 3.0494 -1.0938
H -1.6774 1.8064 1.5966
H -1.8233 -0.3390 2.1554
C -0.8016 2.9315 -0.0144
C -1.7913 0.6228 -0.1901
H -2.7174 -0.6410 -3.2957
H 4.2738 -1.7656 -1.3157
C -1.8316 1.9484 0.5254
P 1.9914 -1.2066 -0.8399
C 1.6700 -1.9601 1.8856
C -0.8441 -0.7807 2.0723
C -1.9246 -0.3155 -2.6211
C -0.3020 -1.4878 3.1390
H 3.0868 0.7519 -1.7825
C 3.1562 1.0614 0.2845
H -3.1312 1.3142 -1.7680
H 1.5425 1.1760 -1.0365
N 3.7129 1.3685 1.2521
H 0.2101 2.5879 0.1971
C 3.6369 -1.9054 -0.4424
N -0.9334 0.4178 -3.4002
O -0.5200 0.0042 -0.2018
H -0.1556 0.6664 -2.8026
H 2.6448 -2.4221 1.8307
H -1.3250 1.2823 -3.7514
C -0.0987 -0.6723 0.9044
H 3.5418 -2.9769 -0.2726
C 1.1683 -1.2685 0.7865
SMILES: CC[C@@]1(Oc2cc(Br)ccc2[P@](C)CC#N)C[C@@H]1CN

39
C15H18Cl2N2O2
C 2.5507 -1.9818 -0.2858
O -1.7518 1.3688 2.7376
Cl 1.6970 -0.5019 -2.4732
H -2.2007 0.4718 -2.8165
H 2.4517 -3.5177 1.3497
H 1.9105 3.9853 0.3170
H -1.3166 2.7707 -3.0155
H -2.4426 -0.3733 1.8584
H -0.6277 -1.8422 -2.6595
C -0.8252 -2.2376 -1.6654
C -1.5452 0.0242 2.3424
C -0.3370 -0.1380 1.4211
C -0.5251 0.6350 0.1354
O 1.1652 3.8748 0.9152
C -0.2702 2.6822 -1.1431
H -1.9546 -1.7170 0.0879
C -1.5868 0.8871 -2.0262
N 2.2765 1.8400 0.8489
C -1.0847 2.1728 -2.1455
Cl -0.4828 -4.2769 0.6523
H 0.5618 2.3333 2.0203
H 2.1926 0.8972 0.4945
C 1.5905 -1.6282 -1.1985
C 0.0199 1.9243 -0.0136
H 0.5489 0.1984 1.9545
H 0.1312 3.6814 -1.2196
C -1.3134 0.1087 -0.9015
C 0.9836 2.4797 1.0249
H -1.3843 -0.5348 3.2625
H -1.2512 -3.2337 -1.7686
C 1.9868 -2.9979 0.5317
C 0.7156 -3.2082 0.0701
H -0.1874 -1.1986 1.2248
H -2.7549 -1.3732 -1.4311
H 3.5471 -1.5798 -0.2408
N 0.4563 -2.3776 -0.9941
H -1.9487 1.8815 1.9489
H 2.8006 1.8216 1.7130
C -1.7959 -1.3203 -0.9128
SMILES: N[C@@H](O)c1cccc(CCn2c(Cl)ccc2Cl)c1CCO